Relaxed molecules, calculated positions (Å). Atoms in the order of the SMILES, hydrogens last

COCCCCC#N:

19
COCCCCC#N
C 0.199 0.562 -2.700
O 0.468 -0.181 -1.533
C 0.772 0.663 -0.442
C 1.096 -0.193 0.764
C 0.022 -1.228 1.079
C -1.380 -0.632 1.234
C -1.421 0.431 2.239
N -1.414 1.276 3.028
H -0.043 -0.145 -3.488
H 1.069 1.153 -3.000
H -0.647 1.239 -2.549
H 1.625 1.306 -0.689
H -0.081 1.325 -0.237
H 2.040 -0.709 0.589
H 1.240 0.469 1.620
H 0.291 -1.755 1.995
H -0.023 -1.962 0.277
H -1.722 -0.217 0.287
H -2.092 -1.405 1.523

Bonds of each atom but hydrogen, with their lengths:
C1: O2 1.409, H9 1.086, H10 1.094, H11 1.094
O2: C1 1.409, C3 1.412
C3: O2 1.412, C4 1.514, H12 1.096, H13 1.099
C4: C3 1.514, C5 1.524, H14 1.090, H15 1.092
C5: C4 1.524, C6 1.531, H16 1.090, H17 1.088
C6: C5 1.531, C7 1.463, H18 1.089, H19 1.090
C7: C6 1.463, N8 1.156
N8: C7 1.156

Angles: C1–O2–C3 111°, O2–C3–C4 109°, C3–C4–C5 113°, C4–C5–C6 114°, C5–C6–C7 112°, C6–C7–N8 178°

OCCC[C@@H](Cl)CO:

19
OCCC[C@@H](Cl)CO
O 1.874 -1.324 -1.084
C 2.127 -0.430 -0.006
C 1.437 0.882 -0.313
C -0.046 0.728 -0.630
C -0.851 -0.019 0.414
Cl -0.730 0.804 2.018
C -2.318 -0.110 0.046
O -3.071 -0.869 0.962
H 2.331 -2.148 -0.911
H 3.199 -0.259 0.111
H 1.749 -0.846 0.933
H 1.571 1.545 0.542
H 1.928 1.348 -1.168
H -0.155 0.172 -1.563
H -0.490 1.714 -0.779
H -0.459 -1.019 0.581
H -2.396 -0.619 -0.913
H -2.722 0.901 -0.066
H -2.979 -0.451 1.823

Bonds of each atom but hydrogen, with their lengths:
O1: C2 1.423, H9 0.958
C2: O1 1.423, C3 1.514, H10 1.092, H11 1.094
C3: C2 1.514, C4 1.524, H12 1.090, H13 1.091
C4: C3 1.524, C5 1.515, H14 1.092, H15 1.092
C5: C4 1.515, Cl6 1.807, C7 1.515, H16 1.087
Cl6: C5 1.807
C7: C5 1.515, O8 1.408, H17 1.089, H18 1.094
O8: C7 1.408, H19 0.962

Angles: O1–C2–C3 108°, C2–C3–C4 113°, C3–C4–C5 115°, C4–C5–Cl6 111°, C4–C5–C7 112°, Cl6–C5–C7 108°, C5–C7–O8 113°